Geometry and vibrations (calculated, gas phase, Å, at the energy minimum):

C[C@@H]1C(=O)N[C@H]1OC(F)(F)F, C5H6F3NO2

Frequencies (harmonic, cm-1): 40, 53, 95, 144, 184, 215, 279, 298, 341, 432, 463, 503, 547, 622, 665, 686, 714, 760, 840, 889, 920, 1009, 1079, 1081, 1126, 1142, 1179, 1192, 1228, 1269, 1306, 1319, 1351, 1398, 1422, 1429, 1505, 1507, 1877, 3046, 3104, 3107, 3126, 3136, 3628
Zero-point energy: 3.239 eV
Entropy at 298.15 K (vibrations below 60 cm^-1 counted as 60): 422.0 J/(mol K)
Rotational constants (GHz): 2.328, 0.630, 0.561

17
C[C@@H]1C(=O)N[C@H]1OC(F)(F)F
C -0.538 0.026 1.779
F 0.537 -1.238 -2.792
H -0.446 -2.055 1.107
H 1.934 1.198 1.264
F -0.660 -2.522 -1.561
N -0.388 -1.063 0.947
H 1.421 2.358 0.031
C -0.122 0.983 0.647
H 0.890 2.546 1.705
O -0.822 0.133 2.937
F -1.597 -1.297 -3.072
H -0.958 1.574 0.277
O -0.838 -0.318 -1.303
C -0.641 -1.325 -2.166
C 0.056 -0.299 -0.187
C 1.106 1.820 0.923
H 1.064 -0.521 -0.535

C[C@@H]1C(=O)N[C@@H]1Oc1ccccc1, C10H11NO2

Frequencies (harmonic, cm-1): 38, 50, 71, 154, 188, 213, 217, 274, 322, 355, 419, 446, 497, 518, 591, 613, 628, 702, 704, 762, 766, 823, 834, 856, 872, 902, 979, 999, 1015, 1030, 1047, 1052, 1085, 1104, 1134, 1153, 1172, 1189, 1202, 1218, 1271, 1319, 1332, 1346, 1360, 1397, 1405, 1420, 1492, 1501, 1507, 1533, 1637, 1653, 1867, 3052, 3058, 3088, 3132, 3136, 3186, 3193, 3206, 3211, 3215, 3626
Zero-point energy: 5.290 eV
Entropy at 298.15 K (vibrations below 60 cm^-1 counted as 60): 442.7 J/(mol K)
Rotational constants (GHz): 2.376, 0.420, 0.396

24
C[C@@H]1C(=O)N[C@@H]1Oc1ccccc1
C -2.906 0.584 -1.621
C -0.173 0.895 -1.195
H 2.760 -0.139 0.541
C -2.097 1.062 -2.651
C 1.887 -0.606 0.997
C 0.782 0.424 1.389
N 1.061 0.128 2.766
H 0.558 -2.277 0.706
C -0.737 1.214 -2.430
H -0.097 1.578 -3.221
C -0.993 0.426 -0.173
H 0.893 1.001 -1.053
H 0.691 0.511 3.620
C 2.063 -0.779 2.515
H 1.238 -1.634 -0.791
H 0.965 1.460 1.099
H 2.246 -2.593 0.299
C 1.452 -1.851 0.254
H -3.967 0.458 -1.781
H -2.525 1.310 -3.611
O -0.545 0.077 1.071
H -2.974 -0.099 0.423
O 2.778 -1.421 3.234
C -2.362 0.269 -0.387